# Calculated conformers of CCOc1n[nH]nc1NN (isolated molecules, atoms numbered as in the SMILES, hydrogens last, ±0.1 kcal/mol)

conformer: shape | relative energy (kcal/mol)
1: C1-C2-O3-C4 -179°; C2-O3-C4-N5 -1°; N7-C8-N9-N10 -20°; C8-N9-N10-H18 86° | 0.00
2: C1-C2-O3-C4 78°; C2-O3-C4-N5 2°; N7-C8-N9-N10 -20°; C8-N9-N10-H18 86° | 0.57
3: C1-C2-O3-C4 -179°; C2-O3-C4-N5 2°; N7-C8-N9-N10 130°; C8-N9-N10-H18 83° | 1.07